## Conformers (computed, gas phase, atoms numbered as in the SMILES, hydrogens last, ±0.4 kJ/mol)

### CC[C@@H](C)[P@](CC#N)[C@@]12C[C@@H]1CO[C@@H](Br)[C@@H]2C(N)=O

{"conformer": "1", "shape": "C1-C2-C3-C4 164°; C2-C3-P5-C6 -116°; C3-P5-C6-C7 -179°; C3-P5-C9-C10 -173°; C14-C16-C17-N18 -30°; hydrogen bond N18-H···O13 2.24 Å", "delta_e_kj_per_mol": 0.0}
{"conformer": "2", "shape": "C1-C2-C3-C4 76°; C2-C3-P5-C6 -172°; C3-P5-C6-C7 86°; C3-P5-C9-C10 -23°; C14-C16-C17-N18 167°", "delta_e_kj_per_mol": 0.4}
{"conformer": "3", "shape": "C1-C2-C3-C4 -57°; C2-C3-P5-C6 170°; C3-P5-C6-C7 -165°; C3-P5-C9-C10 -170°; C14-C16-C17-N18 -65°", "delta_e_kj_per_mol": 2.5}
{"conformer": "4", "shape": "C1-C2-C3-C4 79°; C2-C3-P5-C6 -171°; C3-P5-C6-C7 -43°; C3-P5-C9-C10 -25°; C14-C16-C17-N18 76°", "delta_e_kj_per_mol": 8.1}
{"conformer": "5", "shape": "C1-C2-C3-C4 -57°; C2-C3-P5-C6 179°; C3-P5-C6-C7 -166°; C3-P5-C9-C10 -156°; C14-C16-C17-N18 120°", "delta_e_kj_per_mol": 12.1}

### CC[C@@H](C)c1[nH]cc2cc(C)nnc12

{"conformer": "1", "shape": "C1-C2-C3-C4 176°; C2-C3-C5-N6 114°", "delta_e_kj_per_mol": 0.0}
{"conformer": "2", "shape": "C1-C2-C3-C4 175°; C2-C3-C5-N6 -72°", "delta_e_kj_per_mol": 1.4}
{"conformer": "3", "shape": "C1-C2-C3-C4 -65°; C2-C3-C5-N6 -116°", "delta_e_kj_per_mol": 3.4}
{"conformer": "4", "shape": "C1-C2-C3-C4 62°; C2-C3-C5-N6 120°", "delta_e_kj_per_mol": 4.6}
{"conformer": "5", "shape": "C1-C2-C3-C4 61°; C2-C3-C5-N6 -64°", "delta_e_kj_per_mol": 8.9}

### CC[C@@H](C)c1[nH]ccc1C(=O)Nc1nncs1

{"conformer": "1", "shape": "C1-C2-C3-C4 178°; C2-C3-C5-N6 -71°; C8-C9-C10-O11 164°; C9-C10-N12-C13 180°; C10-N12-C13-N14 178°", "delta_e_kj_per_mol": 0.0}
{"conformer": "2", "shape": "C1-C2-C3-C4 64°; C2-C3-C5-N6 -101°; C8-C9-C10-O11 178°; C9-C10-N12-C13 178°; C10-N12-C13-N14 -179°", "delta_e_kj_per_mol": 0.9}
{"conformer": "3", "shape": "C1-C2-C3-C4 176°; C2-C3-C5-N6 112°; C8-C9-C10-O11 -167°; C9-C10-N12-C13 -179°; C10-N12-C13-N14 -179°", "delta_e_kj_per_mol": 2.6}
{"conformer": "4", "shape": "C1-C2-C3-C4 176°; C2-C3-C5-N6 118°; C8-C9-C10-O11 172°; C9-C10-N12-C13 180°; C10-N12-C13-N14 179°", "delta_e_kj_per_mol": 2.8}
{"conformer": "5", "shape": "C1-C2-C3-C4 62°; C2-C3-C5-N6 119°; C8-C9-C10-O11 170°; C9-C10-N12-C13 180°; C10-N12-C13-N14 179°", "delta_e_kj_per_mol": 6.8}

### CC[C@@H](C)c1c(Br)oc(F)c1[N+](=O)[O-]

{"conformer": "1", "shape": "C1-C2-C3-C4 175°; C2-C3-C5-C6 116°; C9-C11-N12-O13 -2°", "delta_e_kj_per_mol": 0.0}
{"conformer": "2", "shape": "C1-C2-C3-C4 176°; C2-C3-C5-C6 -61°; C9-C11-N12-O13 11°", "delta_e_kj_per_mol": 2.8}
{"conformer": "3", "shape": "C1-C2-C3-C4 175°; C2-C3-C5-C6 -67°; C9-C11-N12-O13 169°", "delta_e_kj_per_mol": 2.8}
{"conformer": "4", "shape": "C1-C2-C3-C4 61°; C2-C3-C5-C6 -74°; C9-C11-N12-O13 -17°", "delta_e_kj_per_mol": 6.2}
{"conformer": "5", "shape": "C1-C2-C3-C4 -70°; C2-C3-C5-C6 89°; C9-C11-N12-O13 16°", "delta_e_kj_per_mol": 14.1}

### CC[C@@H](C)c1c[nH]c(NC(=O)Nc2cn[nH]c2CN)n1

{"conformer": "1", "shape": "C1-C2-C3-C4 176°; C2-C3-C5-C6 120°; N7-C8-N9-C10 2°; C8-N9-C10-O11 -1°; N9-C10-N12-C13 175°; hydrogen bond N7-H···O11 2.05 Å; hydrogen bond N12-H···N19 2.18 Å", "delta_e_kj_per_mol": 0.0}
{"conformer": "2", "shape": "C1-C2-C3-C4 176°; C2-C3-C5-C6 121°; N7-C8-N9-C10 -177°; C8-N9-C10-O11 178°; N9-C10-N12-C13 -180°; hydrogen bond N12-H···N20 1.87 Å", "delta_e_kj_per_mol": 5.0}
{"conformer": "3", "shape": "C1-C2-C3-C4 177°; C2-C3-C5-C6 121°; N7-C8-N9-C10 -179°; C8-N9-C10-O11 -179°; N9-C10-N12-C13 -175°; hydrogen bond N12-H···N20 1.89 Å", "delta_e_kj_per_mol": 9.1}
{"conformer": "4", "shape": "C1-C2-C3-C4 63°; C2-C3-C5-C6 119°; N7-C8-N9-C10 -174°; C8-N9-C10-O11 176°; N9-C10-N12-C13 179°; hydrogen bond N12-H···N20 1.87 Å", "delta_e_kj_per_mol": 9.1}

### CC[C@@H](C)c1cc(OC)cc2c1[C@@H]([Si](C)(C)C)CC[C@@H]2C(C)=O

{"conformer": "1", "shape": "C1-C2-C3-C4 62°; C2-C3-C5-C6 -93°; C6-C7-O8-C9 179°; C12-C13-Si14-C15 39°; C19-C20-C21-C22 -60°", "delta_e_kj_per_mol": 0.0}
{"conformer": "2", "shape": "C1-C2-C3-C4 173°; C2-C3-C5-C6 -72°; C6-C7-O8-C9 -1°; C12-C13-Si14-C15 -100°; C19-C20-C21-C22 -173°", "delta_e_kj_per_mol": 4.6}
{"conformer": "3", "shape": "C1-C2-C3-C4 62°; C2-C3-C5-C6 -95°; C6-C7-O8-C9 -180°; C12-C13-Si14-C15 153°; C19-C20-C21-C22 -175°", "delta_e_kj_per_mol": 6.5}
{"conformer": "4", "shape": "C1-C2-C3-C4 63°; C2-C3-C5-C6 -93°; C6-C7-O8-C9 1°; C12-C13-Si14-C15 -11°; C19-C20-C21-C22 92°", "delta_e_kj_per_mol": 10.7}
{"conformer": "5", "shape": "C1-C2-C3-C4 62°; C2-C3-C5-C6 -90°; C6-C7-O8-C9 2°; C12-C13-Si14-C15 -51°; C19-C20-C21-C22 152°", "delta_e_kj_per_mol": 11.5}